**Conformers, calculated (isolated molecules, atoms numbered as in the SMILES, hydrogens last, ±0.1 kcal/mol)**

CO[C@H]1CCCC[C@H]2[C@H](/C=C/c3ccnnc3)S[C@@H]3CCC[C@@]32C1:

conformer: shape, energy above the lowest (kcal/mol)
- 1: C1-O2-C3-C4 67°; C8-C9-C10-C11 129°; C10-C11-C12-C13 -166°, 0.00
- 2: C1-O2-C3-C4 151°; C8-C9-C10-C11 123°; C10-C11-C12-C13 8°, 0.61
- 3: C1-O2-C3-C4 78°; C8-C9-C10-C11 127°; C10-C11-C12-C13 -8°, 1.78
- 4: C1-O2-C3-C4 -61°; C8-C9-C10-C11 127°; C10-C11-C12-C13 -11°, 1.96
- 5: C1-O2-C3-C4 155°; C8-C9-C10-C11 120°; C10-C11-C12-C13 -11°, 2.65

CO[C@H]1CCCC[C@H]2[C@@H](/C=C/c3ccnnc3)S[C@H]3CCC[C@]23C1:

- 1: C1-O2-C3-C4 69°; C8-C9-C10-C11 -126°; C10-C11-C12-C13 180°, 0.00
- 2: C1-O2-C3-C4 69°; C8-C9-C10-C11 -126°; C10-C11-C12-C13 6°, 0.38
- 3: C1-O2-C3-C4 142°; C8-C9-C10-C11 -125°; C10-C11-C12-C13 -157°, 1.34
- 4: C1-O2-C3-C4 151°; C8-C9-C10-C11 -121°; C10-C11-C12-C13 -171°, 1.38
- 5: C1-O2-C3-C4 80°; C8-C9-C10-C11 -121°; C10-C11-C12-C13 15°, 1.47

CO[C@H]1CCCC[C@H]2[C@@H](/C=C/c3ccnnc3)S[C@H]3CCC[C@@]23C1:

- 1: C1-O2-C3-C4 160°; C8-C9-C10-C11 -109°; C10-C11-C12-C13 -163°, 0.00
- 2: C1-O2-C3-C4 77°; C8-C9-C10-C11 -112°; C10-C11-C12-C13 171°, 0.38
- 3: C1-O2-C3-C4 73°; C8-C9-C10-C11 -120°; C10-C11-C12-C13 17°, 1.88
- 4: C1-O2-C3-C4 74°; C8-C9-C10-C11 -119°; C10-C11-C12-C13 -164°, 1.98
- 5: C1-O2-C3-C4 73°; C8-C9-C10-C11 -124°; C10-C11-C12-C13 170°, 1.99

CO[C@H]1CCCC[C@H]2CO[C@H]([C@H](O)OC(=O)c3nnon3)CN[C@H]21:

- 1: C1-O2-C3-C4 168°; O10-C11-C12-O13 47°; C11-C12-O13-H42 -42°; C11-C12-O14-C15 -105°; C12-O14-C15-O16 3°; hydrogen bond O13-H···O10 2.10 Å; hydrogen bond N23-H···O2 2.19 Å, 0.00
- 2: C1-O2-C3-C4 73°; O10-C11-C12-O13 46°; C11-C12-O13-H42 -38°; C11-C12-O14-C15 -113°; C12-O14-C15-O16 5°; hydrogen bond O13-H···O10 2.07 Å; hydrogen bond N23-H···O2 2.27 Å, 0.08
- 3: C1-O2-C3-C4 64°; O10-C11-C12-O13 54°; C11-C12-O13-H42 -44°; C11-C12-O14-C15 -101°; C12-O14-C15-O16 7°; hydrogen bond O13-H···O10 2.16 Å, 0.31
- 4: C1-O2-C3-C4 65°; O10-C11-C12-O13 47°; C11-C12-O13-H42 -40°; C11-C12-O14-C15 -103°; C12-O14-C15-O16 3°; hydrogen bond O13-H···O10 2.07 Å, 0.34
- 5: C1-O2-C3-C4 72°; O10-C11-C12-O13 -79°; C11-C12-O13-H42 165°; C11-C12-O14-C15 -174°; C12-O14-C15-O16 0°; hydrogen bond O13-H···O16 2.27 Å, 0.40

CO[C@H]1CCCC[C@H]2CO[C@@H]([C@@H](O)OC(=O)c3nnon3)CN[C@H]21:

- 1: C1-O2-C3-C4 77°; O10-C11-C12-O13 -45°; C11-C12-O13-H42 38°; C11-C12-O14-C15 155°; C12-O14-C15-O16 -3°; hydrogen bond O13-H···O10 2.06 Å, 0.00
- 2: C1-O2-C3-C4 68°; O10-C11-C12-O13 -43°; C11-C12-O13-H42 52°; C11-C12-O14-C15 -74°; C12-O14-C15-O16 -19°; hydrogen bond O13-H···O16 2.23 Å, 0.92
- 3: C1-O2-C3-C4 176°; O10-C11-C12-O13 -47°; C11-C12-O13-H42 38°; C11-C12-O14-C15 157°; C12-O14-C15-O16 -3°; hydrogen bond O13-H···O10 2.06 Å, 1.68
- 4: C1-O2-C3-C4 78°; O10-C11-C12-O13 -163°; C11-C12-O13-H42 -167°; C11-C12-O14-C15 176°; C12-O14-C15-O16 1°; hydrogen bond O13-H···O16 2.26 Å, 1.86
- 5: C1-O2-C3-C4 151°; O10-C11-C12-O13 78°; C11-C12-O13-H42 24°; C11-C12-O14-C15 89°; C12-O14-C15-O16 -3°; hydrogen bond O13-H···N23 1.86 Å; hydrogen bond N23-H···O2 2.27 Å, 2.49

CO[C@H]1CCCCC[C@H](C#Cc2ccccn2)C1:

- 1: C1-O2-C3-C4 170°, 0.00
- 2: C1-O2-C3-C4 76°, 1.79
- 3: C1-O2-C3-C4 162°, 1.85
- 4: C1-O2-C3-C4 66°, 2.32
- 5: C1-O2-C3-C4 157°, 2.67